**Electron affinities of radicals (calculated, gas phase, 298.15 K, from a machine-learned potential, ±0.6 kcal/mol)**

radical	anion	electron affinity (kcal/mol)
[C]#CC(C)CO	[C-]#CC(C)CO	75.1
C#CC(C)C[O]	C#CC(C)C[O-]	49.0
[C]#CC(CO)Cc1ccc(C(F)(F)F)cc1	[C-]#CC(CO)Cc1ccc(C(F)(F)F)cc1	82.9
C#CC(C[O])Cc1ccc(C(F)(F)F)cc1	C#CC(C[O-])Cc1ccc(C(F)(F)F)cc1	60.8
[C]#CC(CO)Cc1ccc(C)cc1	[C-]#CC(CO)Cc1ccc(C)cc1	76.7
C#CC(C[O])Cc1ccc(C)cc1	C#CC(C[O-])Cc1ccc(C)cc1	54.4